Computed enthalpies of isomers (gas phase, 298.15 K)

C6H8N4 (±0.5 kcal/mol):

isomer: enthalpy above the lowest of these (kcal/mol)
CN(C)c1cc(C#N)n[nH]1: 0.0
c1nnc2c(n1)CCNC2: 0.6

C12H24N4O4 (±0.3 kcal/mol):

O=C(N[C@H]1CCNCN1)[C@@H](O)C[C@H]1COCC[C@@H]1NO: 0.0
O=C(N[C@H]1CCNCN1)[C@H](O)C[C@@H]1COCC[C@@H]1NO: 0.9
O=C(N[C@H]1CCNCN1)[C@H](O)C[C@H]1COCC[C@H]1NO: 1.8

C7H13NO2 (±0.5 kcal/mol):

COC(=O)[C@H]1CC[C@H](N)C1: 0.0
CC(=O)[C@H]1CO[C@@H](CN)C1: 13.7
C=C[C@H](CN)COC(C)=O: 14.2
NCCC(=O)OCC1CC1: 20.5
C=CCOC(=N)CCOC: 40.3
CC(C)C/C=C/C[N+](=O)[O-]: 74.8

C16H17N3O3S (±0.3 kcal/mol):

C[C@H](c1nccc(C(=O)O)n1)c1snc2c1C[C@H](CC=O)CC2: 0.0
C[C@H](c1nccc(C(=O)O)n1)c1snc2c1C[C@@H](CC=O)CC2: 0.7

C5H9O2P (±0.18 kcal/mol):

CP(C)[C@H]1O[C@@H]1C=O: 0.0
CP(C)[C@H]1O[C@H]1C=O: 1.4

C4H7ClF2OS (±0.19 kcal/mol):

C[S@](=O)[C@H](Cl)CC(F)F: 0.0
C[S@](=O)[C@@H](Cl)CC(F)F: 0.7

C19H26N2O3 (±0.3 kcal/mol):

CCNC[C@H]1COCC[C@H]1[C@H](O)c1cccc2c(NO)cccc12: 0.0
CCNC[C@H]1COCC[C@H]1[C@@H](O)c1cccc2c(NO)cccc12: 1.6
CCNC[C@H]1COCC[C@@H]1[C@@H](O)c1cccc2c(NO)cccc12: 1.7
CCNC[C@H]1COCC[C@@H]1[C@H](O)c1cccc2c(NO)cccc12: 2.9

C11H17N3O (±0.2 kcal/mol):

CN[C@]12COCC[C@@H]1NCc1[nH]ccc12: 0.0
CN[C@]12COCC[C@H]1NCc1[nH]ccc12: 2.8